Enthalpies of homolysis, computed (gas phase, 298.15 K, some bonds left out, from a machine-learned potential, ±0.5 kcal/mol)

CC(=O)NCOC(=O)C(N)N:

bond,radicals formed,enthalpy of homolysis (kcal/mol)
C-N,CC(=O)NCOC(=O)[CH]N + [NH2] (amino radical),68.7
C-H,CC(=O)NCOC(=O)[C](N)N + [H] (hydrogen atom),73.9
C-C,CC(=O)NCO[C]=O + N[CH]N,85.9
C-C,[CH3] (methyl radical) + NC(N)C(=O)OCN[C]=O,89.3
C-H,[CH2]C(=O)NCOC(=O)C(N)N + [H] (hydrogen atom),98.4
C-H,CC(=O)N[CH]OC(=O)C(N)N + [H] (hydrogen atom),98.8
C-N,C[C]=O (acetyl radical) + [NH]COC(=O)C(N)N,98.9
C-N,CC([NH])=O + [CH2]OC(=O)C(N)N,99.3
C-O,CC(=O)NC[O] + NC(N)[C]=O,100.3
N-H,CC(=O)NCOC(=O)C([NH])N + [H] (hydrogen atom),101.6
N-H,CC(=O)[N]COC(=O)C(N)N + [H] (hydrogen atom),111.8

COC(=O)COC(=O)C(O)C1CC1:

bond,radicals formed,enthalpy of homolysis (kcal/mol)
C-H,COC(=O)COC(=O)[C](O)C1CC1 + [H] (hydrogen atom),83.0
C-C,COC(=O)COC(=O)[CH]O + [CH]1CC1,85.2
C-O,COC(=O)COC(=O)[CH]C1CC1 + [OH] (hydroxyl radical),86.6
C-O,[CH3] (methyl radical) + [O]C(=O)COC(=O)C(O)C1CC1,90.3
C-C,COC(=O)CO[C]=O + O[CH]C1CC1,90.7
C-C,CO[C]=O + [CH2]OC(=O)C(O)C1CC1,91.2
C-H,COC(=O)[CH]OC(=O)C(O)C1CC1 + [H] (hydrogen atom),96.1
C-H,[CH2]OC(=O)COC(=O)C(O)C1CC1 + [H] (hydrogen atom),99.9
C-O,C[O] (methoxy radical) + O=[C]COC(=O)C(O)C1CC1,100.8
C-O,COC(=O)C[O] + O=[C]C(O)C1CC1,103.5
C-H,COC(=O)COC(=O)C(O)[C]1CC1 + [H] (hydrogen atom),108.5
C-H,COC(=O)COC(=O)C(O)C1[CH]C1 + [H] (hydrogen atom),109.3
O-H,COC(=O)COC(=O)C([O])C1CC1 + [H] (hydrogen atom),110.4